## Electron affinities of radicals (computed, gas phase, 298.15 K, machine-learned potential, ±0.5 kcal/mol)

radical                        anion                           electron affinity (kcal/mol)
[NH]c1cccc(OCC(F)(F)F)c1       [NH-]c1cccc(OCC(F)(F)F)c1       45.1
CCc1cncc(C[O])c1               CCc1cncc(C[O-])c1               54.2
[NH]c1ccc(C(=O)O)cc1           [NH-]c1ccc(C(=O)O)cc1           54.8
[CH2]C(=O)NC=CC=Nc1ccc(Cl)cc1  [CH2-]C(=O)NC=CC=Nc1ccc(Cl)cc1  59.7
CC(=O)[N]C=CC=Nc1ccc(Cl)cc1    CC(=O)[N-]C=CC=Nc1ccc(Cl)cc1    70.9
[C]#CCC(C)N=[N+]=[N-]          [C-]#CCC(C)N=[N+]=[N-]          74.4
Nc1ccc(C([O])=O)cc1            Nc1ccc(C(=O)[O-])cc1            79.1
[O]c1ncc(C(F)(F)F)cn1          [O-]c1ncc(C(F)(F)F)cn1          90.1